# Calculated conformers (gas phase, atoms numbered as in the SMILES, hydrogens last, machine-learned potential, ±0.1 kcal/mol)

## C=CO[C@@H](C#CC)/C=C/[SiH3]

conformer,shape,ΔE (kcal/mol)
1,C1-C2-O3-C4 -3°; C2-O3-C4-C5 73°; O3-C4-C8-C9 124°,0.00
2,C1-C2-O3-C4 2°; C2-O3-C4-C5 162°; O3-C4-C8-C9 131°,0.82
3,C1-C2-O3-C4 2°; C2-O3-C4-C5 162°; O3-C4-C8-C9 131°,0.84
4,C1-C2-O3-C4 -174°; C2-O3-C4-C5 -53°; O3-C4-C8-C9 6°,1.03
5,C1-C2-O3-C4 170°; C2-O3-C4-C5 63°; O3-C4-C8-C9 -1°,1.17

## C=CO[C@@H](C#CC)/C=C\[SiH3]

conformer,shape,ΔE (kcal/mol)
1,C1-C2-O3-C4 -6°; C2-O3-C4-C5 75°; O3-C4-C8-C9 9°,0.00
2,C1-C2-O3-C4 -3°; C2-O3-C4-C5 74°; O3-C4-C8-C9 130°,0.81
3,C1-C2-O3-C4 -3°; C2-O3-C4-C5 73°; O3-C4-C8-C9 135°,0.81
4,C1-C2-O3-C4 6°; C2-O3-C4-C5 159°; O3-C4-C8-C9 -28°,1.35
5,C1-C2-O3-C4 0°; C2-O3-C4-C5 164°; O3-C4-C8-C9 146°,1.67

## C=CO[C@@H](C#N)/C=C\C(=O)OC

conformer,shape,ΔE (kcal/mol)
1,C1-C2-O3-C4 -3°; C2-O3-C4-C5 73°; O3-C4-C7-C8 158°; C7-C8-C9-O10 3°; C8-C9-O11-C12 -179°,0.00
2,C1-C2-O3-C4 -3°; C2-O3-C4-C5 161°; O3-C4-C7-C8 135°; C7-C8-C9-O10 -2°; C8-C9-O11-C12 -180°,0.91
3,C1-C2-O3-C4 -4°; C2-O3-C4-C5 73°; O3-C4-C7-C8 162°; C7-C8-C9-O10 -179°; C8-C9-O11-C12 177°,1.66
4,C1-C2-O3-C4 -174°; C2-O3-C4-C5 69°; O3-C4-C7-C8 159°; C7-C8-C9-O10 1°; C8-C9-O11-C12 -180°,1.89
5,C1-C2-O3-C4 164°; C2-O3-C4-C5 163°; O3-C4-C7-C8 114°; C7-C8-C9-O10 -11°; C8-C9-O11-C12 -180°,2.36

## C=CO[C@@H](C#N)/C=C/C1CC1

conformer,shape,ΔE (kcal/mol)
1,C1-C2-O3-C4 -4°; C2-O3-C4-C5 72°; O3-C4-C7-C8 -124°; C7-C8-C9-C10 18°,0.00
2,C1-C2-O3-C4 -2°; C2-O3-C4-C5 71°; O3-C4-C7-C8 123°; C7-C8-C9-C10 -86°,0.14
3,C1-C2-O3-C4 -3°; C2-O3-C4-C5 71°; O3-C4-C7-C8 119°; C7-C8-C9-C10 89°,0.22
4,C1-C2-O3-C4 -5°; C2-O3-C4-C5 73°; O3-C4-C7-C8 -121°; C7-C8-C9-C10 -38°,0.30
5,C1-C2-O3-C4 1°; C2-O3-C4-C5 161°; O3-C4-C7-C8 130°; C7-C8-C9-C10 -32°,1.68

## C=CO[C@@H](C#N)/C=C/CO

conformer,shape,ΔE (kcal/mol)
1,C1-C2-O3-C4 -3°; C2-O3-C4-C5 72°; O3-C4-C7-C8 122°; C7-C8-C9-O10 122°; C8-C9-O10-H19 -60°,0.00
2,C1-C2-O3-C4 -4°; C2-O3-C4-C5 73°; O3-C4-C7-C8 -125°; C7-C8-C9-O10 117°; C8-C9-O10-H19 67°,0.67
3,C1-C2-O3-C4 -3°; C2-O3-C4-C5 72°; O3-C4-C7-C8 125°; C7-C8-C9-O10 130°; C8-C9-O10-H19 173°,0.88
4,C1-C2-O3-C4 0°; C2-O3-C4-C5 161°; O3-C4-C7-C8 131°; C7-C8-C9-O10 -4°; C8-C9-O10-H19 -69°,1.11
5,C1-C2-O3-C4 1°; C2-O3-C4-C5 160°; O3-C4-C7-C8 130°; C7-C8-C9-O10 1°; C8-C9-O10-H19 -178°,1.41

## C=CO[C@@H](C#N)/C=C\CO

conformer,shape,ΔE (kcal/mol)
1,C1-C2-O3-C4 -2°; C2-O3-C4-C5 72°; O3-C4-C7-C8 163°; C7-C8-C9-O10 8°; C8-C9-O10-H19 78°,0.00
2,C1-C2-O3-C4 -2°; C2-O3-C4-C5 72°; O3-C4-C7-C8 -175°; C7-C8-C9-O10 -30°; C8-C9-O10-H19 140°,0.70
3,C1-C2-O3-C4 2°; C2-O3-C4-C5 164°; O3-C4-C7-C8 168°; C7-C8-C9-O10 4°; C8-C9-O10-H19 81°,0.92
4,C1-C2-O3-C4 -3°; C2-O3-C4-C5 71°; O3-C4-C7-C8 -51°; C7-C8-C9-O10 94°; C8-C9-O10-H19 -64°,1.52
5,C1-C2-O3-C4 -3°; C2-O3-C4-C5 72°; O3-C4-C7-C8 131°; C7-C8-C9-O10 122°; C8-C9-O10-H19 -60°,1.74